Computed reaction enthalpies from bond strengths (gas phase, 298.15 K, bond dissociation enthalpies in kcal/mol, from a machine-learned potential, ±0.6 kcal/mol)

Cc1cccc2cc(C(F)(F)F)[nH]c12 + OO -> CO + Oc1cccc2cc(C(F)(F)F)[nH]c12; broken C-C in Cc1cccc2cc(C(F)(F)F)[nH]c12 105.3, O-O in OO 50.1; formed C-O in CO 91.8, C-O in Oc1cccc2cc(C(F)(F)F)[nH]c12 111.8; ΔH 155.4 - 203.6 = -48.2 kcal/mol

Cc1cccc2cc(N(C)C)[nH]c12 + CCl -> CCc1cccc2cc(N(C)C)[nH]c12 + Cl; broken C-H in Cc1cccc2cc(N(C)C)[nH]c12 89.0, C-Cl in CCl 83.6; formed C-C in CCc1cccc2cc(N(C)C)[nH]c12 76.7, H-Cl in Cl 103.0; ΔH 172.6 - 179.7 = -7.1 kcal/mol